# Conformers of S/C=C/OCS, computed (isolated molecules, atoms numbered as in the SMILES, hydrogens last, ±0.4 kJ/mol)

| conformer | shape | ΔE (kJ/mol) |
| --- | --- | --- |
| 1 | H7-S1-C2-C3 -117°; C2-C3-O4-C5 1°; C3-O4-C5-S6 -75°; O4-C5-S6-H12 -73° | 0.00 |
| 2 | H7-S1-C2-C3 118°; C2-C3-O4-C5 169°; C3-O4-C5-S6 -69°; O4-C5-S6-H12 -67° | 3.21 |
| 3 | H7-S1-C2-C3 -2°; C2-C3-O4-C5 5°; C3-O4-C5-S6 79°; O4-C5-S6-H12 -74° | 9.47 |
| 4 | H7-S1-C2-C3 0°; C2-C3-O4-C5 151°; C3-O4-C5-S6 68°; O4-C5-S6-H12 68° | 9.72 |
| 5 | H7-S1-C2-C3 -1°; C2-C3-O4-C5 -2°; C3-O4-C5-S6 179°; O4-C5-S6-H12 73° | 11.87 |